Conformers (computed, isolated molecules, atoms numbered as in the SMILES, hydrogens last, from a machine-learned potential, ±0.4 kJ/mol)

**CC(C)[C@H]1C[C@H](COc2c3c(cc4ncsc24)NCCC3)S1**

conformer: shape | energy above the lowest (kJ/mol)
- 1: C1-C2-C4-C5 68°; C5-C6-C7-O8 73°; C6-C7-O8-C9 -170°; C7-O8-C9-C10 -101° | 0.0
- 2: C1-C2-C4-C5 68°; C5-C6-C7-O8 72°; C6-C7-O8-C9 -171°; C7-O8-C9-C10 -104° | 0.1
- 3: C1-C2-C4-C5 68°; C5-C6-C7-O8 82°; C6-C7-O8-C9 -72°; C7-O8-C9-C10 117° | 1.2
- 4: C1-C2-C4-C5 -173°; C5-C6-C7-O8 77°; C6-C7-O8-C9 -74°; C7-O8-C9-C10 116° | 4.3
- 5: C1-C2-C4-C5 -55°; C5-C6-C7-O8 72°; C6-C7-O8-C9 -170°; C7-O8-C9-C10 -102° | 7.0

**CC(C)[C@H]1C[C@@H](COc2c3c(cc4ncsc24)NCCC3)S1**

- 1: C1-C2-C4-C5 -169°; C5-C6-C7-O8 -78°; C6-C7-O8-C9 68°; C7-O8-C9-C10 -118° | 0.0
- 2: C1-C2-C4-C5 -168°; C5-C6-C7-O8 -177°; C6-C7-O8-C9 -57°; C7-O8-C9-C10 -76° | 1.8
- 3: C1-C2-C4-C5 -168°; C5-C6-C7-O8 -69°; C6-C7-O8-C9 176°; C7-O8-C9-C10 -91° | 1.8
- 4: C1-C2-C4-C5 -170°; C5-C6-C7-O8 174°; C6-C7-O8-C9 -173°; C7-O8-C9-C10 -101° | 3.1
- 5: C1-C2-C4-C5 -169°; C5-C6-C7-O8 43°; C6-C7-O8-C9 143°; C7-O8-C9-C10 -137° | 3.5

**CO[C@H]1CC[C@H]2[C@@H](C1)[C@H](N)NC[C@H]2[C@@H](C)N1CCC[C@H]2CCC[C@H]21**

- 1: C1-O2-C3-C4 165°; C7-C9-N10-H38 -53°; C12-C13-C14-C15 177°; C13-C14-N16-C17 -77° | 0.0
- 2: C1-O2-C3-C4 172°; C7-C9-N10-H38 -175°; C12-C13-C14-C15 177°; C13-C14-N16-C17 -40° | 31.0
- 3: C1-O2-C3-C4 167°; C7-C9-N10-H38 173°; C12-C13-C14-C15 56°; C13-C14-N16-C17 56° | 31.2
- 4: C1-O2-C3-C4 71°; C7-C9-N10-H38 173°; C12-C13-C14-C15 51°; C13-C14-N16-C17 -164° | 32.0
- 5: C1-O2-C3-C4 79°; C7-C9-N10-H38 -47°; C12-C13-C14-C15 179°; C13-C14-N16-C17 167° | 35.8

**CO[C@H]1CC[C@H]2[C@@H]([C@H](C)N3CCC[C@@H]4CCC[C@@H]43)CN[C@H](N)[C@@H]2C1**

- 1: C1-O2-C3-C4 171°; C6-C7-C8-C9 -69°; C7-C8-N10-C11 72°; N20-C21-N22-H57 -52° | 0.0
- 2: C1-O2-C3-C4 66°; C6-C7-C8-C9 -177°; C7-C8-N10-C11 -153°; N20-C21-N22-H57 174° | 0.1
- 3: C1-O2-C3-C4 171°; C6-C7-C8-C9 -49°; C7-C8-N10-C11 80°; N20-C21-N22-H57 -64° | 2.2
- 4: C1-O2-C3-C4 74°; C6-C7-C8-C9 -68°; C7-C8-N10-C11 67°; N20-C21-N22-H57 -80° | 4.2
- 5: C1-O2-C3-C4 168°; C6-C7-C8-C9 -67°; C7-C8-N10-C11 65°; N20-C21-N22-H57 -179° | 6.3